A distorted molecule, computed positions (pm) and forces (nN, ±0.014). Atoms in the order of the SMILES, hydrogens last

## C=CNC(=S)Nc1ccc(C)cc1

Energy above the relaxed shape: 106 zJ

| atom | x (pm) | y (pm) | z (pm) | Fx (nN) | Fy (nN) | Fz (nN) |
| --- | --- | --- | --- | --- | --- | --- |
| C1 | 383.7 | 149.6 | -63.0 | 1.348 | 0.637 | -0.655 |
| C2 | 303.2 | 120.5 | -162.7 | -1.868 | -1.344 | -0.826 |
| N3 | 169.1 | 73.3 | -145.1 | 5.790 | 2.187 | -3.924 |
| C4 | 89.3 | 53.5 | -249.9 | -3.477 | -1.559 | 0.316 |
| S5 | 119.6 | 70.3 | -413.2 | 0.254 | 0.163 | 0.844 |
| N6 | -35.9 | 8.6 | -208.0 | -0.982 | 0.508 | -4.307 |
| C7 | -80.0 | -19.4 | -77.9 | -0.836 | 0.008 | -0.068 |
| C8 | -11.2 | -109.3 | 2.9 | -1.153 | -0.055 | 2.640 |
| C9 | -60.8 | -135.6 | 134.4 | 4.569 | -2.220 | -2.447 |
| C10 | -176.7 | -81.1 | 178.4 | 1.081 | -2.468 | 6.091 |
| C11 | -225.4 | -115.0 | 322.6 | 0.366 | 0.057 | -3.172 |
| C12 | -239.6 | 2.8 | 97.7 | -6.073 | 5.137 | -3.177 |
| C13 | -199.9 | 37.3 | -31.3 | 1.894 | -1.065 | 0.369 |
| H14 | 345.7 | 149.5 | 34.4 | -0.340 | -0.099 | 2.382 |
| H15 | 486.9 | 178.5 | -80.5 | -0.572 | -0.046 | 0.048 |
| H16 | 333.9 | 122.6 | -265.3 | -0.065 | -0.050 | -0.507 |
| H17 | 135.4 | 70.4 | -55.3 | -1.674 | -0.278 | 3.551 |
| H18 | -104.2 | 4.5 | -288.5 | 1.855 | 0.106 | 2.481 |
| H19 | 78.5 | -157.4 | -31.7 | 0.251 | -0.132 | -0.145 |
| H20 | -1.3 | -204.9 | 198.0 | -0.956 | 0.925 | -0.800 |
| H21 | -295.5 | -40.6 | 354.0 | -0.871 | 0.406 | 0.452 |
| H22 | -270.4 | -213.3 | 318.5 | -0.571 | -0.180 | 0.267 |
| H23 | -145.2 | -120.3 | 393.3 | 0.936 | 0.186 | 0.342 |
| H24 | -334.3 | 52.1 | 129.2 | 1.202 | -0.817 | 0.054 |
| H25 | -254.6 | 106.6 | -93.5 | -0.107 | -0.004 | 0.191 |